**Computed electron affinities of radicals (gas phase, 298.15 K, ±0.5 kcal/mol)**

radical,anion,electron affinity (kcal/mol)
CP(C)C1[N]CC2CCCC21,CP(C)C1[N-]CC2CCCC21,23.8